**Bond strengths, computed (isolated molecules, 298.15 K, ±0.5 kcal/mol)**

C=CN1CC(F)CC1=O:

bond  radicals formed           bond dissociation enthalpy (kcal/mol)
C-H   [CH]=CN1CC(F)CC1=O + [H]  112.8
C-H   C=[C]N1CC(F)CC1=O + [H]   112.1
C-F   C=CN1C[CH]CC1=O + [F]     111.8
C-N   [CH]=C + O=C1CC(F)C[N]1   110.8
C-H   C=CN1C[C](F)CC1=O + [H]   100.1
C-H   C=CN1CC(F)[CH]C1=O + [H]  97.0
C-H   C=CN1[CH]C(F)CC1=O + [H]  93.2

C=CN1CC(O)CC1=O:

bond  radicals formed           bond dissociation enthalpy (kcal/mol)
C-H   [CH]=CN1CC(O)CC1=O + [H]  112.9
C-H   C=[C]N1CC(O)CC1=O + [H]   112.0
C-N   [CH]=C + O=C1CC(O)C[N]1   110.6
O-H   C=CN1CC([O])CC1=O + [H]   106.4
C-H   C=CN1CC(O)[CH]C1=O + [H]  95.9
C-H   C=CN1C[C](O)CC1=O + [H]   94.8
C-H   C=CN1[CH]C(O)CC1=O + [H]  93.6
C-O   C=CN1C[CH]CC1=O + [OH]    93.2

CC(=O)C1CNC(=O)C1:

bond  radicals formed              bond dissociation enthalpy (kcal/mol)
N-H   CC(=O)C1C[N]C(=O)C1 + [H]    107.8
C-H   [CH2]C(=O)C1CNC(=O)C1 + [H]  96.3
C-H   CC(=O)C1[CH]C(=O)NC1 + [H]   95.6
C-H   CC(=O)C1[CH]NC(=O)C1 + [H]   93.2
C-H   CC(=O)[C]1CNC(=O)C1 + [H]    88.0
C-C   [CH3] + O=[C]C1CNC(=O)C1     85.5
C-C   C[C]=O + O=C1C[CH]CN1        80.6

CC(C)C1CNC(=O)C1:

bond  radicals formed             bond dissociation enthalpy (kcal/mol)
N-H   CC(C)C1C[N]C(=O)C1 + [H]    108.1
C-H   [CH2]C(C)C1CNC(=O)C1 + [H]  102.1
C-H   C[C](C)C1CNC(=O)C1 + [H]    97.8
C-H   CC(C)[C]1CNC(=O)C1 + [H]    97.2
C-H   CC(C)C1[CH]C(=O)NC1 + [H]   96.0
C-H   CC(C)C1[CH]NC(=O)C1 + [H]   93.6
C-C   [CH3] + C[CH]C1CNC(=O)C1    88.8
C-C   C[CH]C + O=C1C[CH]CN1       86.4

CC(C)N1CCCC1=O:

bond  radicals formed           bond dissociation enthalpy (kcal/mol)
C-H   [CH2]C(C)N1CCCC1=O + [H]  102.2
C-H   CC(C)N1C[CH]CC1=O + [H]   98.0
C-H   CC(C)N1CC[CH]C1=O + [H]   95.1
C-H   C[C](C)N1CCCC1=O + [H]    94.8
C-N   C[CH]C + O=C1CCC[N]1      94.1
C-H   CC(C)N1[CH]CCC1=O + [H]   92.2
C-C   [CH3] + C[CH]N1CCCC1=O    82.9

CC1CC(=O)N(C#N)C1:

bond  radicals formed              bond dissociation enthalpy (kcal/mol)
C-N   CC1C[N]C(=O)C1 + [C]#N       116.8
C-H   [CH2]C1CC(=O)N(C#N)C1 + [H]  102.1
C-H   C[C]1CC(=O)N(C#N)C1 + [H]    96.5
C-H   CC1[CH]N(C#N)C(=O)C1 + [H]   96.0
C-H   CC1[CH]C(=O)N(C#N)C1 + [H]   95.4
C-C   [CH3] + N#CN1C[CH]CC1=O      88.7